**Calculated bond lengths and angles (isolated molecules, atoms numbered as in the SMILES, hydrogens last)**

**CSc1cccc([N+](=O)[O-])c1**

| bond | length (Å) |
| --- | --- |
| C1-S2 | 1.795 |
| S2-C3 | 1.754 |
| C3:C4 | 1.401 |
| C4:C5 | 1.385 |
| C5:C6 | 1.392 |
| C6:C7 | 1.382 |
| C7-N8 | 1.471 |
| N8=O9 | 1.221 |
| N8-O10 | 1.222 |
| C7:C11 | 1.388 |
| C11:C3 | 1.391 |

| angle | value (degrees) |
| --- | --- |
| C1-S2-C3 | 102.5 |
| S2-C3-C4 | 116.8 |
| S2-C3-C11 | 123.9 |
| C4-C3-C11 | 119.2 |
| C3-C4-C5 | 120.7 |
| C4-C5-C6 | 120.7 |
| C5-C6-C7 | 117.5 |
| C6-C7-N8 | 118.8 |
| C6-C7-C11 | 123.3 |
| N8-C7-C11 | 117.9 |
| C7-N8-O9 | 117.6 |
| C7-N8-O10 | 117.6 |
| O9-N8-O10 | 124.7 |
| C7-C11-C3 | 118.5 |

**Clc1cccc(C2CC2)c1**

| bond | length (Å) |
| --- | --- |
| Cl1-C2 | 1.734 |
| C2:C3 | 1.388 |
| C3:C4 | 1.389 |
| C4:C5 | 1.390 |
| C5:C6 | 1.395 |
| C6-C7 | 1.482 |
| C7-C8 | 1.508 |
| C8-C9 | 1.496 |
| C6:C10 | 1.397 |
| C10:C2 | 1.386 |
| C9-C7 | 1.509 |

| angle | value (degrees) |
| --- | --- |
| Cl1-C2-C3 | 119.2 |
| Cl1-C2-C10 | 119.0 |
| C3-C2-C10 | 121.8 |
| C2-C3-C4 | 118.3 |
| C3-C4-C5 | 120.6 |
| C4-C5-C6 | 120.9 |
| C5-C6-C7 | 119.8 |
| C5-C6-C10 | 118.6 |
| C7-C6-C10 | 121.6 |
| C6-C7-C8 | 120.6 |
| C6-C7-C9 | 120.5 |
| C8-C7-C9 | 59.4 |
| C7-C8-C9 | 60.3 |
| C8-C9-C7 | 60.3 |

**N#Cc1cccc(O)c1**

| bond | length (Å) |
| --- | --- |
| N1#C2 | 1.158 |
| C2-C3 | 1.435 |
| C3:C4 | 1.393 |
| C4:C5 | 1.390 |
| C5:C6 | 1.387 |
| C6:C7 | 1.393 |
| C7-O8 | 1.359 |
| C7:C9 | 1.388 |
| C9:C3 | 1.397 |

| angle | value (degrees) |
| --- | --- |
| N1-C2-C3 | 179.8 |
| C2-C3-C4 | 119.9 |
| C2-C3-C9 | 119.1 |
| C4-C3-C9 | 121.0 |
| C3-C4-C5 | 118.9 |
| C4-C5-C6 | 120.8 |
| C5-C6-C7 | 119.8 |
| C6-C7-O8 | 117.2 |
| C6-C7-C9 | 120.3 |
| O8-C7-C9 | 122.5 |
| C7-C9-C3 | 119.2 |

**Nc1cccc(C2CC2)c1**

| bond | length (Å) |
| --- | --- |
| N1-C2 | 1.398 |
| C2:C3 | 1.394 |
| C3:C4 | 1.389 |
| C4:C5 | 1.388 |
| C5:C6 | 1.397 |
| C6-C7 | 1.484 |
| C7-C8 | 1.509 |
| C8-C9 | 1.497 |
| C6:C10 | 1.392 |
| C10:C2 | 1.396 |
| C9-C7 | 1.508 |

| angle | value (degrees) |
| --- | --- |
| N1-C2-C3 | 120.6 |
| N1-C2-C10 | 120.2 |
| C3-C2-C10 | 119.1 |
| C2-C3-C4 | 119.7 |
| C3-C4-C5 | 121.0 |
| C4-C5-C6 | 119.8 |
| C5-C6-C7 | 122.0 |
| C5-C6-C10 | 118.9 |
| C7-C6-C10 | 119.1 |
| C6-C7-C8 | 120.4 |
| C6-C7-C9 | 120.6 |
| C8-C7-C9 | 59.5 |
| C7-C8-C9 | 60.2 |
| C8-C9-C7 | 60.3 |

**O=C(O)c1cccc(S)c1**

| bond | length (Å) |
| --- | --- |
| O1=C2 | 1.205 |
| C2-O3 | 1.348 |
| C2-C4 | 1.484 |
| C4:C5 | 1.393 |
| C5:C6 | 1.390 |
| C6:C7 | 1.388 |
| C7:C8 | 1.397 |
| C8-S9 | 1.762 |
| C8:C10 | 1.390 |
| C10:C4 | 1.393 |

| angle | value (degrees) |
| --- | --- |
| O1-C2-O3 | 122.3 |
| O1-C2-C4 | 124.7 |
| O3-C2-C4 | 113.0 |
| C2-C4-C5 | 121.9 |
| C2-C4-C10 | 117.3 |
| C5-C4-C10 | 120.8 |
| C4-C5-C6 | 119.1 |
| C5-C6-C7 | 120.5 |
| C6-C7-C8 | 120.3 |
| C7-C8-S9 | 117.8 |
| C7-C8-C10 | 119.5 |
| S9-C8-C10 | 122.7 |
| C8-C10-C4 | 119.9 |